Cross cut from germanium, Ge50H70, heated, 1.5 ps at each temperature, computed:

| temperature (K) | bonds left from before heating | pieces | outcome |
| --- | --- | --- | --- |
| 300 | 100% | 1 | holds its shape |
| 700 | 100% | 1 | holds its shape |
| 1100 | 100% | 1 | holds its shape |
| 1600 | 100% | 1 | holds its shape |
| 2200 | 100% | 1 | bends but holds |